Calculated positions (Å) and forces (eV/Å, ±0.009), distorted molecules. Atoms in the order of the SMILES, hydrogens last

**COC[C@@H]1C=CCC[C@H]1C(F)F**

Energy above the relaxed shape: 8.541 eV

C1: at (-3.058, 1.737, 0.989); force (-5.615, -0.208, 1.464)
O2: at (-2.348, 0.750, 0.539); force (6.018, -4.636, -5.749)
C3: at (-1.059, 0.338, 1.079); force (-0.962, 7.717, -3.388)
C4: at (-0.227, -0.560, 0.308); force (2.575, -0.714, 2.806)
C5: at (0.896, -0.791, 1.407); force (-3.798, -5.222, 1.624)
C6: at (2.149, -1.098, 1.044); force (-1.770, 2.319, 1.726)
C7: at (2.667, -0.561, -0.167); force (6.963, -2.057, -5.844)
C8: at (1.938, -0.703, -1.512); force (-5.797, 1.987, 11.002)
C9: at (0.479, -0.028, -0.825); force (-0.831, 4.022, -4.826)
C10: at (-0.715, 0.080, -2.136); force (4.643, 1.320, 6.359)
F11: at (-0.818, -1.183, -2.415); force (-2.501, -2.119, -0.928)
F12: at (0.086, 0.579, -3.004); force (1.050, 2.234, -4.185)
H13: at (-3.902, 1.870, 0.167); force (1.609, 0.491, 1.827)
H14: at (-3.479, 1.032, 1.744); force (-1.755, 2.510, 1.430)
H15: at (-2.665, 2.656, 1.389); force (0.688, 0.338, -0.155)
H16: at (-0.558, 1.388, 1.295); force (-0.046, -1.784, -0.726)
H17: at (-1.256, 0.093, 1.990); force (-1.075, -2.690, 5.664)
H18: at (-0.812, -1.409, 0.069); force (-0.179, -1.458, -0.008)
H19: at (0.347, -1.443, 2.422); force (2.069, 2.423, -2.591)
H20: at (2.815, -1.249, 1.845); force (0.995, -0.775, 0.601)
H21: at (3.333, 0.371, -0.175); force (-1.201, -1.136, 0.635)
H22: at (3.500, -1.428, -0.550); force (-0.849, 2.030, 1.705)
H23: at (2.103, -0.315, -2.351); force (2.130, 3.794, -6.162)
H24: at (1.594, -1.612, -1.583); force (-1.064, -5.263, -0.767)
H25: at (0.801, 1.061, -0.534); force (-0.609, -1.636, -0.757)
H26: at (-1.484, 0.815, -1.825); force (-0.685, -1.483, -0.757)

Bond to hydrogen, length, relaxed length, force on H away from its neighbour:
C1–H13 1.186 1.087 -2.357
C1–H14 1.115 1.093 0.044
C1–H15 1.077 1.094 0.482
C3–H16 1.183 1.098 -1.735
C3–H17 0.964 1.098 6.258
C4–H18 1.058 1.095 1.270
C5–H19 1.325 1.085 -4.033
C6–H20 1.053 1.083 1.198
C7–H21 1.146 1.095 -1.627
C7–H22 1.262 1.091 -2.473
C8–H23 0.939 1.089 7.448
C8–H24 0.975 1.091 5.341
C9–H25 1.172 1.094 -1.875
C10–H26 1.108 1.084 -0.721

**O=[N+]([O-])c1ccc([C@@H]2C[C@H]2/C=C/S)cc1**

Energy above the relaxed shape: 0.469 eV

O1: at (-0.152, 3.988, -3.927); force (-0.570, -0.323, -0.291)
N2: at (-1.002, 3.144, -3.610); force (2.548, 1.449, 0.902)
O3: at (-2.113, 3.088, -4.034); force (-1.728, -0.266, -0.806)
C4: at (-0.582, 2.232, -2.560); force (-0.675, -0.718, -0.678)
C5: at (-1.468, 1.254, -2.184); force (-1.066, -1.673, 1.562)
C6: at (-1.120, 0.308, -1.214); force (1.736, 0.714, 0.103)
C7: at (0.216, 0.336, -0.643); force (-1.557, -0.545, -0.588)
C8: at (0.652, -0.639, 0.364); force (-0.761, -0.499, 0.379)
C9: at (0.133, -2.056, 0.397); force (-2.240, 1.003, -0.573)
C10: at (-0.313, -1.096, 1.469); force (0.733, 0.052, 0.432)
C11: at (0.193, -1.197, 2.873); force (-0.365, 0.166, -1.123)
C12: at (0.685, -2.283, 3.431); force (0.317, -1.473, -0.849)
S13: at (1.421, -2.295, 4.999); force (0.217, 0.048, 0.481)
C14: at (1.108, 1.281, -1.081); force (-0.206, 1.805, -1.268)
C15: at (0.676, 2.244, -2.084); force (3.057, -0.179, 1.687)
H16: at (-2.474, 1.225, -2.559); force (-0.108, 0.147, -0.326)
H17: at (-1.806, -0.454, -0.868); force (-0.131, 0.162, -0.214)
H18: at (1.665, -0.545, 0.677); force (0.597, 0.158, 0.195)
H19: at (-0.658, -2.327, -0.336); force (0.894, 0.140, 0.513)
H20: at (0.778, -2.823, 0.696); force (0.863, -0.895, 0.148)
H21: at (-1.297, -0.651, 1.429); force (-0.089, -0.116, -0.340)
H22: at (0.166, -0.319, 3.458); force (-0.179, 1.036, 0.492)
H23: at (0.752, -3.198, 2.824); force (-0.042, 0.296, 0.516)
H24: at (1.207, -3.583, 5.267); force (-0.020, -0.069, 0.024)
H25: at (2.118, 1.330, -0.630); force (-0.720, 0.060, -0.577)
H26: at (1.391, 3.003, -2.434); force (-0.502, -0.480, 0.196)

Bond to hydrogen, length, relaxed length, force on H away from its neighbour:
C5–H16 1.074 1.078 0.211
C6–H17 1.082 1.082 -0.099
C8–H18 1.064 1.082 0.639
C9–H19 1.112 1.079 -1.008
C9–H20 1.046 1.080 1.231
C10–H21 1.081 1.084 0.046
C11–H22 1.055 1.084 1.139
C12–H23 1.100 1.082 -0.533
S13–H24 1.333 1.337 0.075
C14–H25 1.107 1.082 -0.889
C15–H26 1.100 1.078 -0.720

**O=CCSCC1CC1**

Energy above the relaxed shape: 7.625 eV

O1: at (-0.730, 2.264, 0.603); force (1.951, 1.604, -7.684)
C2: at (-0.358, 2.462, -0.762); force (-3.142, -5.733, 7.158)
C3: at (-0.630, 1.176, -1.746); force (0.053, 2.294, 3.928)
S4: at (1.034, 0.524, -1.999); force (-0.225, -0.848, 2.544)
C5: at (1.333, -0.331, 0.075); force (-0.824, -4.699, -9.238)
C6: at (0.332, -1.316, 0.217); force (-2.643, -3.307, -4.531)
C7: at (0.176, -1.864, 1.476); force (2.353, 6.402, 6.233)
C8: at (-1.029, -1.177, 0.962); force (10.620, 12.454, 3.551)
H9: at (0.407, 3.127, -0.964); force (1.219, 1.827, -0.567)
H10: at (-1.406, 0.610, -1.082); force (1.384, 0.484, -1.982)
H11: at (-0.853, 1.627, -2.675); force (-1.105, -0.164, -1.165)
H12: at (2.225, -0.725, -0.276); force (1.854, -0.643, 0.049)
H13: at (1.347, 0.377, 0.650); force (0.232, 7.724, 6.151)
H14: at (0.239, -2.101, -0.618); force (0.525, 1.455, 1.034)
H15: at (-0.145, -2.715, 1.798); force (-0.225, -5.628, 1.608)
H16: at (0.807, -1.016, 2.440); force (-1.860, -3.174, -2.629)
H17: at (-1.041, 0.040, 1.396); force (-1.025, -3.892, -1.500)
H18: at (-1.725, -1.696, 0.751); force (-9.142, -6.156, -2.962)

Bond to hydrogen, length, relaxed length, force on H away from its neighbour:
C2–H9 1.034 1.103 2.189
C3–H10 1.168 1.087 -2.281
C3–H11 1.056 1.089 1.188
C5–H12 1.036 1.091 1.824
C5–H13 0.912 1.092 9.876
C6–H14 1.150 1.082 -1.787
C7–H15 0.965 1.079 5.575
C7–H16 1.431 1.080 -4.473
C8–H17 1.292 1.081 -4.160
C8–H18 0.893 1.079 11.397